## Conformers, calculated (isolated molecules, atoms numbered as in the SMILES, hydrogens last, from a machine-learned potential, ±0.4 kJ/mol)

### O=C(/C=C\Cl)OCC1CCC1

conformer	shape	energy above the lowest (kJ/mol)
1	O1-C2-C3-C4 180°; O1-C2-O6-C7 0°; C2-O6-C7-C8 180°; O6-C7-C8-C9 53°	0.0
2	O1-C2-C3-C4 2°; O1-C2-O6-C7 1°; C2-O6-C7-C8 83°; O6-C7-C8-C9 169°	0.8
3	O1-C2-C3-C4 0°; O1-C2-O6-C7 0°; C2-O6-C7-C8 -179°; O6-C7-C8-C9 69°	0.9
4	O1-C2-C3-C4 0°; O1-C2-O6-C7 0°; C2-O6-C7-C8 179°; O6-C7-C8-C9 -53°	0.9

### COc1cc(C(F)F)nc(OC)n1

conformer	shape	energy above the lowest (kJ/mol)
1	C1-O2-C3-C4 180°; C4-C5-C6-F7 105°; N9-C10-O11-C12 1°	0.0
2	C1-O2-C3-C4 180°; C4-C5-C6-F7 58°; N9-C10-O11-C12 0°	2.0
3	C1-O2-C3-C4 -180°; C4-C5-C6-F7 60°; N9-C10-O11-C12 180°	5.5

### C=C(C)C/C(O)=C\C(C)=O

conformer	shape	energy above the lowest (kJ/mol)
1	C1-C2-C4-C5 -107°; C2-C4-C5-O6 46°; C4-C5-O6-H18 -9°; C5-C7-C8-C9 178°	0.0
2	C1-C2-C4-C5 -113°; C2-C4-C5-O6 78°; C4-C5-O6-H18 -178°; C5-C7-C8-C9 -173°	6.6
3	C1-C2-C4-C5 15°; C2-C4-C5-O6 60°; C4-C5-O6-H18 -15°; C5-C7-C8-C9 179°	7.6
4	C1-C2-C4-C5 -116°; C2-C4-C5-O6 -87°; C4-C5-O6-H18 -2°; C5-C7-C8-C9 178°	12.2

### O=S(=O)(c1ccc2c(c1)CCC2)[C@]12CCC[C@H]1CNCC2

conformer	shape	energy above the lowest (kJ/mol)
1	O1-S2-C4-C5 153°; O1-S2-C13-C14 52°; S2 on C13 axial; C14 on C13 equatorial; C16 on C17 axial	0.0
2	O1-S2-C4-C5 151°; O1-S2-C13-C14 173°; S2 on C13 axial; C14 on C13 equatorial; C16 on C17 axial	2.4
3	O1-S2-C4-C5 -26°; O1-S2-C13-C14 174°; S2 on C13 axial; C14 on C13 equatorial; C16 on C17 axial	2.5
4	O1-S2-C4-C5 152°; O1-S2-C13-C14 53°; S2 on C13 axial; C14 on C13 equatorial; C16 on C17 axial	4.4
5	O1-S2-C4-C5 -152°; O1-S2-C13-C14 54°; S2 on C13 equatorial; C14 on C13 axial; C16 on C17 equatorial	4.6

### O=S(=O)(c1ccc2c(c1)CCC2)[C@]12CCC[C@@H]1CNCC2

conformer	shape	energy above the lowest (kJ/mol)
1	O1-S2-C4-C5 -152°; O1-S2-C13-C14 171°; S2 on C13 axial; C14 on C13 equatorial; C16 on C17 equatorial	0.0
2	O1-S2-C4-C5 25°; O1-S2-C13-C14 -77°; S2 on C13 axial; C14 on C13 equatorial; C16 on C17 equatorial	5.7
3	O1-S2-C4-C5 26°; O1-S2-C13-C14 -78°; S2 on C13 axial; C14 on C13 equatorial; C16 on C17 equatorial	8.6
4	O1-S2-C4-C5 -156°; O1-S2-C13-C14 85°; S2 on C13 axial; C14 on C13 equatorial; C16 on C17 equatorial	15.7
5	O1-S2-C4-C5 -27°; O1-S2-C13-C14 -66°	19.2

### O[C@H](CCF)c1ccc(C(F)(F)F)cc1

conformer	shape	energy above the lowest (kJ/mol)
1	H16-O1-C2-C3 -174°; O1-C2-C3-C4 63°; C2-C3-C4-F5 64°; O1-C2-C6-C7 -149°; C8-C9-C10-F11 157°	0.0
2	H16-O1-C2-C3 -177°; O1-C2-C3-C4 179°; C2-C3-C4-F5 -58°; O1-C2-C6-C7 38°; C8-C9-C10-F11 -29°	1.0
3	H16-O1-C2-C3 -45°; O1-C2-C3-C4 70°; C2-C3-C4-F5 -60°; O1-C2-C6-C7 -157°; C8-C9-C10-F11 -24°	1.6
4	H16-O1-C2-C3 -87°; O1-C2-C3-C4 57°; C2-C3-C4-F5 55°; O1-C2-C6-C7 -164°; C8-C9-C10-F11 -80°	5.3
5	H16-O1-C2-C3 -59°; O1-C2-C3-C4 180°; C2-C3-C4-F5 -58°; O1-C2-C6-C7 -146°; C8-C9-C10-F11 -85°	5.7